# Reaction enthalpies from bond strengths, calculated (isolated molecules, 298.15 K, bond dissociation enthalpies in kJ/mol, ±2 kJ/mol)

NCc1c[nH]c2cc(F)ccc12 + hydrogen, [H][H] -> methylamine, CN + Fc1ccc2cc[nH]c2c1
Broken: C-C in NCc1c[nH]c2cc(F)ccc12 429.3, H-H in hydrogen, [H][H] 435.4
Formed: C-H in methylamine, CN 387.8, C-H in Fc1ccc2cc[nH]c2c1 502.0
ΔH = 864.7 - 889.8 = -25.1 kJ/mol